Reaction thermochemistry, computed (gas phase, 298.15 K, ±0.02 to 0.04 eV):

reaction: type | ΔH (eV)
COC1=CC(=O)C=CC1=O + methanol, CO → COC1=CC(O)(OC)C=CC1=O: addition of methanol to the carbonyl group | -0.055
COC1=CC(=O)C=CC1=O + hydrogen, [H][H] → COC1=CC(=O)CCC1=O: hydrogenation of the C=C bond | -1.091
COC1=CC(=O)C=CC1=O + hydrogen bromide, Br → COC1=CC(=O)C(Br)CC1=O: addition of hydrogen bromide to the C=C bond | -0.455
COC1=CC(=O)C=CC1=O + hydrogen cyanide, C#N → COC1=CC(O)(C#N)C=CC1=O: addition of hydrogen cyanide to the carbonyl group | -0.078
COC1=CC(=O)C=CC1=O + hydrogen, [H][H] → COC1=CC(=O)C=CC1O: hydrogenation of the C=O bond | -0.675
COC1=CC(=O)C=CC1=O + water, O → COC1C(=O)C=CC(=O)C1O: addition of water to the C=C bond | 0.031
COC1=CC(=O)C=CC1=O + water, O → COC1=CC(O)(O)C=CC1=O: hydration of the carbonyl group | 0.119
COC1=CC(=O)C=CC1=O + hydrogen, [H][H] → COC1CC(=O)C=CC1=O: hydrogenation of the C=C bond | -0.791
C#CCNc1cccc(O)c1 + hydrogen, [H][H] → C=CCNc1cccc(O)c1: hydrogenation of the C#C bond to C=C | -1.826
C#CCNc1cccc(O)c1 + nitric acid, O[N+](=O)[O-] → C#CCNc1cc(O)cc([N+](=O)[O-])c1 + water, O: nitration of the aromatic ring with nitric acid | -1.350
C#CCNc1cccc(O)c1 + nitric acid, O[N+](=O)[O-] → C#CCNc1cccc(O)c1[N+](=O)[O-] + water, O: nitration of the aromatic ring with nitric acid | -1.480
C#CCNc1cccc(O)c1 + chlorine, ClCl → C#CCNc1cccc(O)c1Cl + hydrogen chloride, Cl: chlorination of the aromatic ring | -1.353
C#CCNc1cccc(O)c1 + chlorine, ClCl → C#CCNc1cc(O)cc(Cl)c1 + hydrogen chloride, Cl: chlorination of the aromatic ring | -1.283
C#CCNc1cccc(O)c1 + chlorine, ClCl → C#CC(Cl)Nc1cccc(O)c1 + hydrogen chloride, Cl: chlorination of a saturated carbon | -1.304
C#CCNc1cccc(O)c1 + methane, C → propyne, C#CC + CNc1cccc(O)c1: exchange of groups with methane | 0.052
C#CCNc1cccc(O)c1 + methane, C → acetylene, C#C + CCNc1cccc(O)c1: exchange of groups with methane | 0.185
COc1ccc(CC(=O)N(C)CCl)cc1 + water, O → COc1ccc(CC(=O)N(C)CO)cc1 + hydrogen chloride, Cl: exchange of chlorine for hydroxyl | 0.101
COc1ccc(CC(=O)N(C)CCl)cc1 + chlorine, ClCl → COc1ccc(CC(=O)N(CCl)CCl)cc1 + hydrogen chloride, Cl: chlorination of a saturated carbon | -1.271
COc1ccc(CC(=O)N(C)CCl)cc1 + methane, C → CCc1ccc(OC)cc1 + CN(C=O)CCl: exchange of groups with methane | 0.339
COc1ccc(CC(=O)N(C)CCl)cc1 + nitric acid, O[N+](=O)[O-] → COc1ccc(CC(=O)N(C)CCl)c([N+](=O)[O-])c1 + water, O: nitration of the aromatic ring with nitric acid | -1.223
COc1ccc(CC(=O)N(C)CCl)cc1 + chlorine, ClCl → COc1ccc(CC(=O)N(C)CCl)c(Cl)c1 + hydrogen chloride, Cl: chlorination of the aromatic ring | -1.278
COc1ccc(CC(=O)N(C)CCl)cc1 + nitric acid, O[N+](=O)[O-] → COc1ccc(CC(=O)N(C)CCl)cc1[N+](=O)[O-] + water, O: nitration of the aromatic ring with nitric acid | -1.043
COc1ccc(CC(=O)N(C)CCl)cc1 + methane, C → CC(=O)N(C)CCl + COc1ccc(C)cc1: exchange of groups with methane | 0.128
COc1ccc(CC(=O)N(C)CCl)cc1 + water, O → CNCCl + COc1ccc(CC(=O)O)cc1: hydrolysis of the C(=O)-N bond | 0.158
NCC(=O)C(=O)O → NCC=O + carbon dioxide, O=C=O: loss of carbon dioxide | -0.304
NCC(=O)C(=O)O + methane, C → pyruvic acid, CC(=O)C(=O)O + methylamine, CN: exchange of groups with methane | 0.165
NCC(=O)C(=O)O + methane, C → acetic acid, CC(=O)O + NCC=O: exchange of groups with methane | 0.090
NCC(=O)C(=O)O + hydrogen, [H][H] → NCC(O)C(=O)O: hydrogenation of the C=O bond | -0.985
NCC(=O)C(=O)O + water, O → NCC(O)(O)C(=O)O: hydration of the carbonyl group | -0.557
NCC(=O)C(=O)O + methanol, CO → COC(O)(CN)C(=O)O: addition of methanol to the carbonyl group | -0.615
NCC(=O)C(=O)O + hydroxylamine, NO → NCC(=NO)C(=O)O + water, O: oxime formation | -0.618
NCC(=O)C(=O)O + methanol, CO → COC(=O)C(=O)CN + water, O: esterification with methanol | -0.145
CC#CCOCBr + ammonia, N → CC#CCOCN + hydrogen bromide, Br: exchange of bromine for amino | 0.077
CC#CCOCBr + chlorine, ClCl → CC#CCOC(Cl)Br + hydrogen chloride, Cl: chlorination of a saturated carbon | -1.144
CC#CCOCBr + hydrogen, [H][H] → CC=CCOCBr: hydrogenation of the C#C bond to C=C | -1.717
CC#CCOCBr + methane, C → propyne, C#CC + CCOCBr: exchange of groups with methane | 0.135
CC#CCOCBr + hydrogen chloride, Cl → CC#CCOCCl + hydrogen bromide, Br: exchange of bromine for chlorine | 0.079
CC#CCOCBr + chlorine, ClCl → CC#CC(Cl)OCBr + hydrogen chloride, Cl: chlorination of a saturated carbon | -1.229
CC#CCOCBr + methane, C → C#CCOCBr + ethane, CC: exchange of groups with methane | 0.331
CC(C)(C)C1CCCC(C2CC2)N1 + chlorine, ClCl → CC(C)(C)C1CCCC(C2CC2Cl)N1 + hydrogen chloride, Cl: chlorination of a saturated carbon | -1.223
CC(C)(C)C1CCCC(C2CC2)N1 + methane, C → isobutane, CC(C)C + CC1CCCC(C2CC2)N1: exchange of groups with methane | 0.116
CC(C)(C)C1CCCC(C2CC2)N1 + methane, C → ethane, CC + CC(C)C1CCCC(C2CC2)N1: exchange of groups with methane | 0.187
CC(C)(C)C1CCCC(C2CC2)N1 + hydrogen, [H][H] → CCCC1CCCC(C(C)(C)C)N1: opening of the three-membered ring with hydrogen | -1.512
CC(C)(C)C1CCCC(C2CC2)N1 + hydrogen, [H][H] → CC(C)C1CCCC(C(C)(C)C)N1: opening of the three-membered ring with hydrogen | -1.550
2-aminopyridine, Nc1ccccn1 + nitric acid, O[N+](=O)[O-] → Nc1ncccc1[N+](=O)[O-] + water, O: nitration of the aromatic ring with nitric acid | -1.368
2-aminopyridine, Nc1ccccn1 + chlorine, ClCl → Nc1ncccc1Cl + hydrogen chloride, Cl: chlorination of the aromatic ring | -1.294
2-aminopyridine, Nc1ccccn1 + nitric acid, O[N+](=O)[O-] → Nc1cc([N+](=O)[O-])ccn1 + water, O: nitration of the aromatic ring with nitric acid | -1.259
2-aminopyridine, Nc1ccccn1 + chlorine, ClCl → Nc1ccc(Cl)cn1 + hydrogen chloride, Cl: chlorination of the aromatic ring | -1.221
C(=NC1CCCc2scnc21)c1cc[nH]c1 + hydrogen, [H][H] → c1cc(CNC2CCCc3scnc32)c[nH]1: hydrogenation of the C=N bond | -0.704
C(=NC1CCCc2scnc21)c1cc[nH]c1 + nitric acid, O[N+](=O)[O-] → O=[N+]([O-])c1c[nH]cc1C=NC1CCCc2scnc21 + water, O: nitration of the aromatic ring with nitric acid | -1.248
C(=NC1CCCc2scnc21)c1cc[nH]c1 + methane, C → C=NC1CCCc2scnc21 + Cc1cc[nH]c1: exchange of groups with methane | 0.522
C(=NC1CCCc2scnc21)c1cc[nH]c1 + chlorine, ClCl → ClC1CCC(N=Cc2cc[nH]c2)c2ncsc21 + hydrogen chloride, Cl: chlorination of a saturated carbon | -1.321
C(=NC1CCCc2scnc21)c1cc[nH]c1 + chlorine, ClCl → ClC1(N=Cc2cc[nH]c2)CCCc2scnc21 + hydrogen chloride, Cl: chlorination of a saturated carbon | -1.417
C(=NC1CCCc2scnc21)c1cc[nH]c1 + chlorine, ClCl → Clc1nc2c(s1)CCCC2N=Cc1cc[nH]c1 + hydrogen chloride, Cl: chlorination of the aromatic ring | -1.189
C(=NC1CCCc2scnc21)c1cc[nH]c1 + nitric acid, O[N+](=O)[O-] → O=[N+]([O-])c1[nH]ccc1C=NC1CCCc2scnc21 + water, O: nitration of the aromatic ring with nitric acid | -1.296
C(=NC1CCCc2scnc21)c1cc[nH]c1 + chlorine, ClCl → Clc1cc(C=NC2CCCc3scnc32)c[nH]1 + hydrogen chloride, Cl: chlorination of the aromatic ring | -1.175